**Conformers, calculated (gas phase, atoms numbered as in the SMILES, hydrogens last, from a machine-learned potential, ±0.1 kcal/mol)**

CC(=O)c1ccc(Cl)s1:

conformer: shape | energy above the lowest (kcal/mol)
- 1: C1-C2-C4-C5 0° | 0.00
- 2: C1-C2-C4-C5 -180° | 0.96

C=C(C)[C@@H]1CC[C@@H](C(=O)O)C1:

- 1: C1-C2-C4-C5 -3°; C6-C7-C8-O9 102°; C7-C8-O10-H23 177° | 0.00
- 2: C1-C2-C4-C5 -2°; C6-C7-C8-O9 24°; C7-C8-O10-H23 -177° | 0.21
- 3: C1-C2-C4-C5 119°; C6-C7-C8-O9 17°; C7-C8-O10-H23 -177° | 0.22
- 4: C1-C2-C4-C5 -125°; C6-C7-C8-O9 102°; C7-C8-O10-H23 178° | 0.73
- 5: C1-C2-C4-C5 -131°; C6-C7-C8-O9 -114°; C7-C8-O10-H23 -180° | 1.12

N#Cc1nnc(Oc2nnno2)o1:

- 1: N5-C6-O7-C8 110°; C6-O7-C8-N9 -1° | 0.00
- 2: N5-C6-O7-C8 -1°; C6-O7-C8-N9 0° | 1.59
- 3: N5-C6-O7-C8 120°; C6-O7-C8-N9 169° | 2.08
- 4: N5-C6-O7-C8 179°; C6-O7-C8-N9 180° | 3.96

COC(=O)c1ccc2cc(C(=O)O)oc2c1:

- 1: C1-O2-C3-O4 0°; O2-C3-C5-C6 -180°; C9-C10-C11-O12 0°; C10-C11-O13-H23 -180° | 0.00
- 2: C1-O2-C3-O4 0°; O2-C3-C5-C6 180°; C9-C10-C11-O12 179°; C10-C11-O13-H23 180° | 0.05
- 3: C1-O2-C3-O4 0°; O2-C3-C5-C6 0°; C9-C10-C11-O12 0°; C10-C11-O13-H23 180° | 0.13
- 4: C1-O2-C3-O4 0°; O2-C3-C5-C6 0°; C9-C10-C11-O12 -179°; C10-C11-O13-H23 -180° | 0.28
- 5: C1-O2-C3-O4 0°; O2-C3-C5-C6 180°; C9-C10-C11-O12 0°; C10-C11-O13-H23 0° | 1.67

COCC/C(O)=N/O:

- 1: C1-O2-C3-C4 -176°; O2-C3-C4-C5 63°; C3-C4-C5-O6 54°; C4-C5-O6-H16 -179°; C5-N7-O8-H17 -176°; hydrogen bond O6-H···O8 1.94 Å | 0.00
- 2: C1-O2-C3-C4 180°; O2-C3-C4-C5 -177°; C3-C4-C5-O6 65°; C4-C5-O6-H16 -180°; C5-N7-O8-H17 178°; hydrogen bond O6-H···O8 1.95 Å | 0.03
- 3: C1-O2-C3-C4 66°; O2-C3-C4-C5 53°; C3-C4-C5-O6 62°; C4-C5-O6-H16 -177°; C5-N7-O8-H17 -178°; hydrogen bond O6-H···O8 1.96 Å | 0.47
- 4: C1-O2-C3-C4 80°; O2-C3-C4-C5 -178°; C3-C4-C5-O6 67°; C4-C5-O6-H16 -179°; C5-N7-O8-H17 179°; hydrogen bond O6-H···O8 1.95 Å | 1.24
- 5: C1-O2-C3-C4 174°; O2-C3-C4-C5 -64°; C3-C4-C5-O6 121°; C4-C5-O6-H16 -180°; C5-N7-O8-H17 -180°; hydrogen bond O6-H···O8 1.95 Å | 1.47

CC(=O)Nc1cc(C)nc(Cc2ccccc2)c1:

- 1: C1-C2-N4-C5 178°; C2-N4-C5-C6 0°; N9-C10-C11-C12 -173°; C10-C11-C12-C13 -93° | 0.00
- 2: C1-C2-N4-C5 -176°; C2-N4-C5-C6 -179°; N9-C10-C11-C12 -86°; C10-C11-C12-C13 79° | 0.40
- 3: C1-C2-N4-C5 -177°; C2-N4-C5-C6 179°; N9-C10-C11-C12 -84°; C10-C11-C12-C13 80° | 0.40
- 4: C1-C2-N4-C5 -178°; C2-N4-C5-C6 -2°; N9-C10-C11-C12 -92°; C10-C11-C12-C13 58° | 0.53
- 5: C1-C2-N4-C5 178°; C2-N4-C5-C6 -180°; N9-C10-C11-C12 -85°; C10-C11-C12-C13 -104° | 0.83